**Bond dissociation enthalpies, computed (isolated molecules, 298.15 K, ±0.02 eV)**

CSc1ccc2cc(C(C)(C)C)oc2c1

bond: radicals formed; bond dissociation enthalpy (eV)
C-S: methyl radical, [CH3] + CC(C)(C)c1cc2ccc([S])cc2o1; 2.824
C-C: CSc1ccc2cc([C](C)C)oc2c1 + methyl radical, [CH3]; 3.137
C-S: C[S] + CC(C)(C)c1cc2cc[c]cc2o1; 3.750
C-H: [CH2]Sc1ccc2cc(C(C)(C)C)oc2c1 + hydrogen atom, [H]; 4.061
C-H: [CH2]C(C)(C)c1cc2ccc(SC)cc2o1 + hydrogen atom, [H]; 4.473
C-C: CSc1ccc2c[c]oc2c1 + tert-butyl radical, C[C](C)C; 4.784
C-H: CSc1[c]cc2cc(C(C)(C)C)oc2c1 + hydrogen atom, [H]; 4.899
C-H: CSc1c[c]c2cc(C(C)(C)C)oc2c1 + hydrogen atom, [H]; 4.911
C-H: CSc1[c]c2oc(C(C)(C)C)cc2cc1 + hydrogen atom, [H]; 4.963
C-H: CSc1ccc2[c]c(C(C)(C)C)oc2c1 + hydrogen atom, [H]; 5.195

COC(=O)c1cc(C(C)C)n[nH]1

C-C: C[CH]c1cc(C(=O)OC)[nH]n1 + methyl radical, [CH3]; 3.437
C-H: COC(=O)c1cc([C](C)C)n[nH]1 + hydrogen atom, [H]; 3.791
C-O: methyl radical, [CH3] + CC(C)c1cc(C([O])=O)[nH]n1; 3.906
C-H: [CH2]OC(=O)c1cc(C(C)C)n[nH]1 + hydrogen atom, [H]; 4.311
C-O: methoxy radical, C[O] + CC(C)c1cc([C]=O)[nH]n1; 4.409
C-H: [CH2]C(C)c1cc(C(=O)OC)[nH]n1 + hydrogen atom, [H]; 4.418
C-C: COC(=O)c1c[c]n[nH]1 + isopropyl radical, C[CH]C; 4.673
N-H: COC(=O)C1=CC(C(C)C)=N[N]1 + hydrogen atom, [H]; 4.735
C-C: CO[C]=O + CC(C)c1c[c][nH]n1; 4.984
C-H: COC(=O)c1[c]c(C(C)C)n[nH]1 + hydrogen atom, [H]; 5.239

COCc1cc(C(=O)OC)n[nH]1

C-O: methoxy radical, C[O] + [CH2]c1cc(C(=O)OC)n[nH]1; 3.186
C-O: methyl radical, [CH3] + COC(=O)c1cc(C[O])[nH]n1; 3.656
C-H: CO[CH]c1cc(C(=O)OC)n[nH]1 + hydrogen atom, [H]; 3.671
C-O: COCc1cc(C([O])=O)n[nH]1 + methyl radical, [CH3]; 3.800
C-H: [CH2]OCc1cc(C(=O)OC)n[nH]1 + hydrogen atom, [H]; 4.216
C-H: [CH2]OC(=O)c1cc(COC)[nH]n1 + hydrogen atom, [H]; 4.297
C-O: COCc1cc([C]=O)n[nH]1 + methoxy radical, C[O]; 4.320
C-C: [CH2]OC + COC(=O)c1c[c][nH]n1; 4.667
N-H: COCC1=CC(C(=O)OC)=N[N]1 + hydrogen atom, [H]; 4.704
C-C: COCc1c[c]n[nH]1 + CO[C]=O; 4.807
C-H: COCc1[c]c(C(=O)OC)n[nH]1 + hydrogen atom, [H]; 5.289

CC(=O)NCCl

C-Cl: [CH2]NC(C)=O + chlorine atom, [Cl]; 3.343
C-C: methyl radical, [CH3] + O=[C]NCCl; 3.838
C-N: CC([NH])=O + [CH2]Cl; 4.043
C-H: CC(=O)N[CH]Cl + hydrogen atom, [H]; 4.065
C-N: acetyl radical, C[C]=O + [NH]CCl; 4.099
C-H: [CH2]C(=O)NCCl + hydrogen atom, [H]; 4.288
N-H: CC(=O)[N]CCl + hydrogen atom, [H]; 4.686